# Bond strengths, calculated (gas phase, 298.15 K, ±1.9 kJ/mol)

## C=CCC(=O)CC1CO1

bond,radicals formed,bond dissociation enthalpy (kJ/mol)
C-H,[CH]=CCC(=O)CC1CO1 + [H] (hydrogen atom),467
C-H,C=[C]CC(=O)CC1CO1 + [H] (hydrogen atom),454
C-H,C=CCC(=O)CC1[CH]O1 + [H] (hydrogen atom),435
C-H,C=CCC(=O)C[C]1CO1 + [H] (hydrogen atom),428
C-C,[CH]=C (vinyl radical) + [CH2]C(=O)CC1CO1,393
C-H,C=CCC(=O)[CH]C1CO1 + [H] (hydrogen atom),379
C-C,[CH2]C(=O)CC=C + [CH]1CO1,376
C-C,C=CC[C]=O + [CH2]C1CO1,339
C-H,C=C[CH]C(=O)CC1CO1 + [H] (hydrogen atom),336
C-C,[CH2]C=C (allyl radical) + O=[C]CC1CO1,290

## C=CCC(=O)CS

bond,radicals formed,bond dissociation enthalpy (kJ/mol)
C-H,[CH]=CCC(=O)CS + [H] (hydrogen atom),466
C-H,C=[C]CC(=O)CS + [H] (hydrogen atom),453
C-C,[CH]=C (vinyl radical) + [CH2]C(=O)CS,395
S-H,C=CCC(=O)C[S] + [H] (hydrogen atom),367
C-H,C=CCC(=O)[CH]S + [H] (hydrogen atom),341
C-H,C=C[CH]C(=O)CS + [H] (hydrogen atom),336
C-C,C=CC[C]=O + [CH2]S,322
C-C,[CH2]C=C (allyl radical) + O=[C]CS,290
C-S,[CH2]C(=O)CC=C + [SH] (sulfanyl radical),286